Reaction enthalpies from bond strengths, calculated (gas phase, 298.15 K, bond dissociation enthalpies in kJ/mol, ±1.9 kJ/mol)

CC(N)(C#N)CF + ammonia, N → NCF + CC(N)C#N; broken C-C in CC(N)(C#N)CF 314.4, N-H in ammonia, N 448.6; formed C-N in NCF 401.0, C-H in CC(N)C#N 346.7; ΔH 763.0 - 747.7 = 15.3 kJ/mol